# Reaction energies (computed, gas phase, 298.15 K, ±3 kJ/mol)

reaction: type | reaction enthalpy (kJ/mol) | Gibbs energy of reaction (kJ/mol)
- ClC1COc2cnccc21 + hydrogen chloride, Cl = c1cc2c(cn1)OCC2 + chlorine, ClCl: reverse of the chlorination of a saturated carbon | 119 | 117
- Clc1nccc2c1OCC2 + hydrogen chloride, Cl = c1cc2c(cn1)OCC2 + chlorine, ClCl: reverse of the chlorination of the aromatic ring | 125 | 123
- Clc1cc2c(cn1)OCC2 + hydrogen chloride, Cl = c1cc2c(cn1)OCC2 + chlorine, ClCl: reverse of the chlorination of the aromatic ring | 127 | 125
- O=[N+]([O-])c1cc2c(cn1)OCC2 + water, O = c1cc2c(cn1)OCC2 + nitric acid, O[N+](=O)[O-]: reverse of the nitration of the aromatic ring with nitric acid | 125 | 120
- O=[N+]([O-])c1sc(C(F)(F)F)nc1Cl + water, O = FC(F)(F)c1nc(Cl)cs1 + nitric acid, O[N+](=O)[O-]: reverse of the nitration of the aromatic ring with nitric acid | 78 | 72
- FC(F)(F)c1nc(Cl)c(Cl)s1 + hydrogen chloride, Cl = FC(F)(F)c1nc(Cl)cs1 + chlorine, ClCl: reverse of the chlorination of the aromatic ring | 94 | 92
- Cc1nc(Cl)cs1 + fluoroform, FC(F)F = FC(F)(F)c1nc(Cl)cs1 + methane, C: reverse of the exchange of groups with methane | 8 | 18
- NC(=O)Cn1ccc(=O)cc1 = N#CCn1ccc(=O)cc1 + water, O: reverse of the addition of water to the C≡N bond | 100 | 52
- N#CC(Cl)n1ccc(=O)cc1 + hydrogen chloride, Cl = N#CCn1ccc(=O)cc1 + chlorine, ClCl: reverse of the chlorination of a saturated carbon | 102 | 99
- N#CCn1ccc(=O)cc1[N+](=O)[O-] + water, O = N#CCn1ccc(=O)cc1 + nitric acid, O[N+](=O)[O-]: reverse of the nitration of the aromatic ring with nitric acid | 84 | 77
- N#CCn1ccc(=O)c(Cl)c1 + hydrogen chloride, Cl = N#CCn1ccc(=O)cc1 + chlorine, ClCl: reverse of the chlorination of the aromatic ring | 111 | 109
- COc1ncc(S)cc1[N+](=O)[O-] + water, O = COc1ccc(S)cn1 + nitric acid, O[N+](=O)[O-]: reverse of the nitration of the aromatic ring with nitric acid | 96 | 91
- COc1cc([N+](=O)[O-])c(S)cn1 + water, O = COc1ccc(S)cn1 + nitric acid, O[N+](=O)[O-]: reverse of the nitration of the aromatic ring with nitric acid | 104 | 97
- COc1ccc(S)c(Cl)n1 + hydrogen chloride, Cl = COc1ccc(S)cn1 + chlorine, ClCl: reverse of the chlorination of the aromatic ring | 128 | 126
- Sc1ccc(OCCl)nc1 + hydrogen chloride, Cl = COc1ccc(S)cn1 + chlorine, ClCl: reverse of the chlorination of a saturated carbon | 122 | 120
- C=CN1CC(O)CC1=O + hydrogen chloride, Cl = C=CN1CC(Cl)CC1=O + water, O: reverse of the exchange of chlorine for hydroxyl | -17 | -19
- O=C1CC(Cl)CN1C(Br)CBr = C=CN1CC(Cl)CC1=O + bromine, BrBr: reverse of the addition of bromine to the C=C bond | 109 | 61
- O=C1CC(Cl)CN1CCBr = C=CN1CC(Cl)CC1=O + hydrogen bromide, Br: reverse of the addition of hydrogen bromide to the C=C bond | 55 | 11
- O=C1CC(Cl)CN1CCO = C=CN1CC(Cl)CC1=O + water, O: reverse of the addition of water to the C=C bond | 24 | -24
- CC(C)(Cl)C=CCOc1ccccc1 + hydrogen chloride, Cl = CC(C)C=CCOc1ccccc1 + chlorine, ClCl: reverse of the chlorination of a saturated carbon | 135 | 129
- C=CCOc1ccccc1 + isobutane, CC(C)C = CC(C)C=CCOc1ccccc1 + methane, C: reverse of the exchange of groups with methane | -21 | -15
- CC(C)C=CCOc1cccc([N+](=O)[O-])c1 + water, O = CC(C)C=CCOc1ccccc1 + nitric acid, O[N+](=O)[O-]: reverse of the nitration of the aromatic ring with nitric acid | 132 | 122
- CC(C)C(Cl)CCOc1ccccc1 = CC(C)C=CCOc1ccccc1 + hydrogen chloride, Cl: reverse of the addition of hydrogen chloride to the C=C bond | 69 | 21
- CNc1nc(CCl)c(F)[nH]1 + hydrogen chloride, Cl = CNc1nc(C)c(F)[nH]1 + chlorine, ClCl: reverse of the chlorination of a saturated carbon | 113 | 110
- Cc1nc(NCCl)[nH]c1F + hydrogen chloride, Cl = CNc1nc(C)c(F)[nH]1 + chlorine, ClCl: reverse of the chlorination of a saturated carbon | 133 | 129
- CC(=O)NCC(=O)O + NCS = CC(=O)NCC(=O)NCS + water, O: reverse of the hydrolysis of the C(=O)-N bond | -32 | -21
- CC(=O)NCS + N-methylacetamide, CNC(C)=O = CC(=O)NCC(=O)NCS + methane, C: reverse of the exchange of groups with methane | -27 | -8
- acetic acid, CC(=O)O + NCC(=O)NCS = CC(=O)NCC(=O)NCS + water, O: reverse of the hydrolysis of the C(=O)-N bond | -25 | -17
- ethane, CC + O=CNCC(=O)NCS = CC(=O)NCC(=O)NCS + methane, C: reverse of the exchange of groups with methane | -42 | -40
- acetylene, C#C + Cc1ccc(N)nc1 = C#Cc1ccc(N)nc1 + methane, C: reverse of the exchange of groups with methane | -36 | -34
- C#Cc1cnc(N)cc1Cl + hydrogen chloride, Cl = C#Cc1ccc(N)nc1 + chlorine, ClCl: reverse of the chlorination of the aromatic ring | 119 | 117
- C=Cc1ccc(N)nc1 = C#Cc1ccc(N)nc1 + hydrogen, [H][H]: reverse of the hydrogenation of the C#C bond to C=C | 171 | 134
- C#Cc1ccc(N)nc1[N+](=O)[O-] + water, O = C#Cc1ccc(N)nc1 + nitric acid, O[N+](=O)[O-]: reverse of the nitration of the aromatic ring with nitric acid | 106 | 102
- C=CC1CCC(N(C)C)C(C(C)C)C1 = C#CC1CCC(N(C)C)C(C(C)C)C1 + hydrogen, [H][H]: reverse of the hydrogenation of the C#C bond to C=C | 166 | 128
- C#CC1CCC(N(C)C)C(CC)C1 + ethane, CC = C#CC1CCC(N(C)C)C(C(C)C)C1 + methane, C: reverse of the exchange of groups with methane | -15 | -10
- acetylene, C#C + CC1CCC(N(C)C)C(C(C)C)C1 = C#CC1CCC(N(C)C)C(C(C)C)C1 + methane, C: reverse of the exchange of groups with methane | -36 | -37
- C#CC1CC(Cl)C(N(C)C)C(C(C)C)C1 + hydrogen chloride, Cl = C#CC1CCC(N(C)C)C(C(C)C)C1 + chlorine, ClCl: reverse of the chlorination of a saturated carbon | 115 | 110
- CC(O)(C#N)C1CCC(Cc2ccccc2)CC1 = CC(=O)C1CCC(Cc2ccccc2)CC1 + hydrogen cyanide, C#N: reverse of the addition of hydrogen cyanide to the carbonyl group | 47 | -4
- CC(=O)C1CCC(Cc2ccc(Cl)cc2)CC1 + hydrogen chloride, Cl = CC(=O)C1CCC(Cc2ccccc2)CC1 + chlorine, ClCl: reverse of the chlorination of the aromatic ring | 123 | 120
- O=C(CCl)C1CCC(Cc2ccccc2)CC1 + hydrogen chloride, Cl = CC(=O)C1CCC(Cc2ccccc2)CC1 + chlorine, ClCl: reverse of the chlorination of a saturated carbon | 105 | 99
- COc1cc(C(=O)OCCO)ccc1[N+](=O)[O-] + water, O = COc1cccc(C(=O)OCCO)c1 + nitric acid, O[N+](=O)[O-]: reverse of the nitration of the aromatic ring with nitric acid | 98 | 95
- COc1ccc(Cl)c(C(=O)OCCO)c1 + hydrogen chloride, Cl = COc1cccc(C(=O)OCCO)c1 + chlorine, ClCl: reverse of the chlorination of the aromatic ring | 103 | 102
- ethanol, CCO + COC(=O)c1cccc(OC)c1 = COc1cccc(C(=O)OCCO)c1 + methane, C: reverse of the exchange of groups with methane | -24 | -12
- COc1cccc(C(=O)OCC=O)c1 + hydrogen, [H][H] = COc1cccc(C(=O)OCCO)c1: reverse of the loss of hydrogen from the alcohol | -86 | -49